Conformers (computed, isolated molecules, atoms numbered as in the SMILES, hydrogens last, machine-learned potential, ±0.1 kcal/mol):

**CN(C)CN(C=O)CCl**

conformer: shape | ΔE (kcal/mol)
- 1: C1-N2-C4-N5 -71°; N2-C4-N5-C6 119°; C4-N5-C6-O7 176°; C4-N5-C8-Cl9 -74° | 0.00
- 2: C1-N2-C4-N5 66°; N2-C4-N5-C6 -98°; C4-N5-C6-O7 8°; C4-N5-C8-Cl9 74° | 0.88
- 3: C1-N2-C4-N5 -166°; N2-C4-N5-C6 -115°; C4-N5-C6-O7 -2°; C4-N5-C8-Cl9 -96° | 2.19
- 4: C1-N2-C4-N5 171°; N2-C4-N5-C6 -70°; C4-N5-C6-O7 -175°; C4-N5-C8-Cl9 72° | 2.20
- 5: C1-N2-C4-N5 -77°; N2-C4-N5-C6 -102°; C4-N5-C6-O7 -179°; C4-N5-C8-Cl9 -99° | 2.51

**C#Cc1[nH]cnc1CNC(C)C**

- 1: N6-C7-C8-N9 -61°; C7-C8-N9-C10 -57°; C8-N9-C10-C11 171° | 0.00
- 2: N6-C7-C8-N9 -56°; C7-C8-N9-C10 165°; C8-N9-C10-C11 -170° | 0.84
- 3: N6-C7-C8-N9 -100°; C7-C8-N9-C10 53°; C8-N9-C10-C11 -174° | 1.13
- 4: N6-C7-C8-N9 -61°; C7-C8-N9-C10 174°; C8-N9-C10-C11 -66° | 1.91
- 5: N6-C7-C8-N9 -46°; C7-C8-N9-C10 -81°; C8-N9-C10-C11 59° | 2.06

**cyanocyclopentane (N#CC1CCCC1)**

- 1: differs in other angles | 0.00
- 2: differs in other angles | 0.05

**C[Si](C)(C)CC(=O)OC(F)(F)F**

- 1: C1-Si2-C5-C6 -50°; Si2-C5-C6-O7 -83°; C5-C6-O8-C9 -173°; C6-O8-C9-F10 60° | 0.00
- 2: C1-Si2-C5-C6 62°; Si2-C5-C6-O7 -85°; C5-C6-O8-C9 -174°; C6-O8-C9-F10 -63° | 0.01
- 3: C1-Si2-C5-C6 -71°; Si2-C5-C6-O7 -92°; C5-C6-O8-C9 -174°; C6-O8-C9-F10 178° | 0.15
- 4: C1-Si2-C5-C6 39°; Si2-C5-C6-O7 -98°; C5-C6-O8-C9 -174°; C6-O8-C9-F10 179° | 0.26
- 5: C1-Si2-C5-C6 61°; Si2-C5-C6-O7 0°; C5-C6-O8-C9 180°; C6-O8-C9-F10 180° | 2.46

**C1C[C@H]2CC[C@H]2[C@H](CN[C@@H]2CCC[C@@H]3CSCO[C@H]3C2)C1**

- 1: C6-C7-C8-N9 58°; C7-C8-N9-C10 65°; C8-N9-C10-C11 -160° | 0.00
- 2: C6-C7-C8-N9 168°; C7-C8-N9-C10 -115°; C8-N9-C10-C11 -166° | 0.41
- 3: C6-C7-C8-N9 172°; C7-C8-N9-C10 -168°; C8-N9-C10-C11 -65° | 1.08
- 4: C6-C7-C8-N9 -71°; C7-C8-N9-C10 175°; C8-N9-C10-C11 -63° | 3.35
- 5: C6-C7-C8-N9 171°; C7-C8-N9-C10 102°; C8-N9-C10-C11 -158° | 4.12

**C1C[C@H]2CC[C@H]2[C@@H](CN[C@H]2CCC[C@@H]3CSCO[C@H]3C2)C1**

- 1: C6-C7-C8-N9 -175°; C7-C8-N9-C10 -175°; C8-N9-C10-C11 84° | 0.00
- 2: C6-C7-C8-N9 -56°; C7-C8-N9-C10 -58°; C8-N9-C10-C11 175° | 1.04
- 3: C6-C7-C8-N9 68°; C7-C8-N9-C10 179°; C8-N9-C10-C11 169° | 1.92
- 4: C6-C7-C8-N9 -179°; C7-C8-N9-C10 170°; C8-N9-C10-C11 79° | 2.35
- 5: C6-C7-C8-N9 -170°; C7-C8-N9-C10 -172°; C8-N9-C10-C11 166° | 2.65